Enthalpies of isomers of C4H4F3NO, calculated (isolated molecules, 298.15 K, machine-learned potential, ±0.8 kJ/mol)

isomer: relative enthalpy (kJ/mol)
O=C(CC(F)F)/N=C/F: 0
O=C(CC(F)F)/N=C\F: 3